**Calculated bonds broken and formed (gas phase, 298.15 K, bond dissociation enthalpies in kJ/mol, machine-learned potential, ±2 kJ/mol)**

O=C(CF)OCF + hydrogen, [H][H] -> CC(=O)OCF + hydrogen fluoride, F
Broken: C-F in O=C(CF)OCF 434.1, H-H in hydrogen, [H][H] 435.4
Formed: C-H in CC(=O)OCF 412.4, F-H in hydrogen fluoride, F 570.3
ΔH = 869.5 - 982.7 = -113.2 kJ/mol

CC(=O)c1cc(CO)on1 + methane, C -> CC(=O)c1cc(C(C)O)on1 + hydrogen, [H][H]
Broken: C-H in CC(=O)c1cc(CO)on1 341.1, C-H in methane, C 438.0
Formed: C-C in CC(=O)c1cc(C(C)O)on1 308.1, H-H in hydrogen, [H][H] 435.4
ΔH = 779.1 - 743.5 = 35.6 kJ/mol